# Geometry, calculated (gas phase, Å, at the energy minimum)

## NC(=O)Cc1cncc(C=O)c1, C8H8N2O2

Rotational constants (GHz): 1.652, 0.557, 0.462

20
C8H8N2O2
H 0.7307 1.3628 -2.0212
N -2.1865 0.4050 -1.4221
H -1.9193 -0.1633 -0.6422
C 1.5956 -2.6607 0.9819
H 1.0739 -1.0008 -1.0939
C -0.0183 1.5463 -1.2514
H 0.8251 -1.2834 3.1687
H 0.0426 2.6055 -1.0036
C 0.6668 -0.7345 2.2475
C -1.3708 1.3579 -1.9352
H 1.7445 -3.1429 1.9631
N 0.1357 0.4847 2.3680
C 0.2543 0.7017 -0.0422
C -0.0569 1.1695 1.2413
C 0.8026 -0.5688 -0.1388
H -3.0710 0.2523 -1.8702
C 1.0138 -1.3027 1.0270
O -1.6752 2.0407 -2.8913
H -0.4820 2.1601 1.3570
O 1.8946 -3.2292 -0.0424

## O=S(=O)(Nc1ncon1)[C@]1(C(F)F)C[C@H]2CNS[C@H]2CS1, C9H12F2N4O3S3

Rotational constants (GHz): 0.579, 0.148, 0.141

33
C9H12F2N4O3S3
C 1.3658 -0.2985 1.8073
H 1.9407 -1.2799 -0.0180
C 0.1743 -0.2410 -0.5221
C 2.4898 -1.0493 2.5413
N -2.9677 -0.5891 -2.6296
H 1.0475 1.8470 1.8936
H -5.6449 0.7296 -3.7643
H 2.4045 -0.0287 4.3006
H 3.2825 -1.3159 1.8392
H 2.6469 2.4613 0.0825
H 3.0363 0.7601 -0.1552
N -4.2164 1.2698 -2.2792
F -0.2907 -2.3239 -1.5778
H -2.3896 1.8970 -0.6614
S -1.4969 -0.0028 0.1514
N -2.2310 0.9551 -0.9874
C 1.0193 -1.0121 0.5019
C 2.2627 1.4466 0.1853
C 0.1110 -1.0610 -1.8275
H -0.5436 -0.6272 -2.5806
H 0.5018 -1.9473 0.7190
S 3.2764 1.3441 2.7436
C -4.7467 0.5389 -3.2033
C 1.8404 1.1573 1.6125
O -4.0882 -0.5824 -3.4719
N 3.0642 -0.1579 3.5412
O -1.3894 0.8340 1.2994
H 2.1266 -1.9587 3.0200
C -3.1181 0.5141 -1.9502
F 1.3647 -1.1489 -2.3383
S 0.8358 1.4042 -0.9291
O -2.1591 -1.2574 0.2016
H 0.4911 -0.2773 2.4556

## O=S(=O)(Nc1ncon1)[C@]1(C(F)F)C[C@H]2CNS[C@@H]2CS1, C9H12F2N4O3S3

Rotational constants (GHz): 0.302, 0.242, 0.169

33
C9H12F2N4O3S3
H -1.4396 -2.0655 1.5308
N 0.8057 -0.6928 -2.2475
C 1.2196 -0.3796 -4.3708
C -1.1983 -1.3313 2.2968
H -1.5841 -1.6690 3.2583
F -1.1826 3.0218 -0.5365
N -1.1117 0.7134 -2.1952
N 0.1665 0.3387 -4.1636
C 2.3138 -0.7263 0.9798
O 1.6666 -1.0325 -3.3054
C -1.2432 0.9255 0.5743
S 1.3422 -2.4871 2.6403
H 3.0876 -1.1026 2.8416
F -1.1385 3.0376 1.6364
N 2.7246 -1.6449 2.0686
C -1.6717 2.4033 0.5706
H 1.7611 -0.5087 -5.2918
H 0.3928 -1.3051 0.2423
H 0.6317 1.5091 1.3789
H 0.6927 1.1249 -0.3360
H -2.7520 2.5246 0.5857
H -1.5869 1.4254 -2.7278
H 2.7969 0.2379 1.1475
O -3.2674 0.7283 -1.0741
O -1.7692 -1.2514 -0.8197
H 2.6523 -1.1161 0.0219
C -0.0551 0.0988 -2.8283
C 0.2831 -1.0463 2.3378
S -1.9761 0.1515 -0.9037
H 0.4966 -0.2911 3.1007
C 0.7809 -0.5942 0.9702
C 0.2854 0.8010 0.6233
S -2.1237 0.2027 1.9946

## O=S(=O)(Nc1ncon1)[C@]1(C(F)F)C[C@@H]2CNS[C@H]2CS1, C9H12F2N4O3S3

Rotational constants (GHz): 0.336, 0.198, 0.155

33
C9H12F2N4O3S3
C -1.4968 1.9133 1.6096
N -1.8551 3.3098 1.3419
H -1.3230 1.2845 -1.1189
S -1.7306 3.5288 -0.3753
H -0.6305 -0.4740 0.3887
N -1.5134 -2.7328 0.2251
F 2.7480 1.7103 0.6078
N 0.2427 -2.2385 -1.3781
F 2.8610 -0.1554 1.7157
O 1.4260 -2.5323 0.7921
H 0.5237 2.2620 1.0719
H 3.5931 0.0608 -0.1274
O 2.6955 -2.0449 -1.3010
H -1.1510 3.9019 1.7690
C 0.5280 2.2573 -1.5309
H 0.4530 -0.1683 1.7307
C -0.2850 1.6085 0.7350
H -2.3393 1.2754 1.3336
C 0.1861 0.1647 0.7274
C -2.4108 -3.6617 0.1943
S 1.5625 -1.8667 -0.4540
C -0.6904 2.0497 -0.6637
C 2.7351 0.3580 0.4713
H -1.2936 1.7913 2.6730
H -3.2011 -3.8420 0.9022
H 0.4830 -2.3788 -2.3490
O -2.3347 -4.4749 -0.8539
H 0.2753 2.6093 -2.5306
S 1.3497 0.6628 -1.8460
H 1.2224 2.9587 -1.0725
N -1.2314 -4.0438 -1.5998
C -0.8057 -3.0179 -0.9139
C 1.4073 -0.0752 -0.1742